Conformers, calculated (gas phase, atoms numbered as in the SMILES, hydrogens last, ±0.4 kJ/mol):

**COC(=O)c1cccc(OCC=O)c1**

conformer: shape, energy above the lowest (kJ/mol)
- 1: C1-O2-C3-O4 0°; O2-C3-C5-C6 179°; C8-C9-O10-C11 179°; C9-O10-C11-C12 72°; O10-C11-C12-O13 -166°, 0.0
- 2: C1-O2-C3-O4 0°; O2-C3-C5-C6 0°; C8-C9-O10-C11 1°; C9-O10-C11-C12 179°; O10-C11-C12-O13 -180°, 1.5
- 3: C1-O2-C3-O4 0°; O2-C3-C5-C6 1°; C8-C9-O10-C11 -1°; C9-O10-C11-C12 72°; O10-C11-C12-O13 -163°, 1.6
- 4: C1-O2-C3-O4 0°; O2-C3-C5-C6 -3°; C8-C9-O10-C11 -178°; C9-O10-C11-C12 -76°; O10-C11-C12-O13 1°, 2.6
- 5: C1-O2-C3-O4 0°; O2-C3-C5-C6 -1°; C8-C9-O10-C11 180°; C9-O10-C11-C12 -180°; O10-C11-C12-O13 0°, 4.5

**CC#C/C=C(/O)C[Si](C)(C)C**

- 1: C4-C5-O6-H16 0°; C4-C5-C7-Si8 93°; C5-C7-Si8-C9 -66°, 0.0
- 2: C4-C5-O6-H16 0°; C4-C5-C7-Si8 -94°; C5-C7-Si8-C9 67°, 0.0
- 3: C4-C5-O6-H16 0°; C4-C5-C7-Si8 -94°; C5-C7-Si8-C9 61°, 0.0
- 4: C4-C5-O6-H16 179°; C4-C5-C7-Si8 -96°; C5-C7-Si8-C9 61°, 4.7
- 5: C4-C5-O6-H16 179°; C4-C5-C7-Si8 -96°; C5-C7-Si8-C9 61°, 4.7

**CC#C/C=C(\O)C[Si](C)(C)C**

- 1: C4-C5-O6-H16 -1°; C4-C5-C7-Si8 -105°; C5-C7-Si8-C9 174°, 0.0
- 2: C4-C5-O6-H16 0°; C4-C5-C7-Si8 0°; C5-C7-Si8-C9 62°, 10.3
- 3: C4-C5-O6-H16 179°; C4-C5-C7-Si8 -103°; C5-C7-Si8-C9 -61°, 22.3
- 4: C4-C5-O6-H16 180°; C4-C5-C7-Si8 0°; C5-C7-Si8-C9 180°, 30.1

**Cc1onnc1S(=O)(=O)c1nsc(C=O)n1**

- 1: N5-C6-S7-O8 -39°; C6-S7-C10-N11 18°; S12-C13-C14-O15 1°, 0.0
- 2: N5-C6-S7-O8 -169°; C6-S7-C10-N11 -125°; S12-C13-C14-O15 0°, 0.7
- 3: N5-C6-S7-O8 -43°; C6-S7-C10-N11 -136°; S12-C13-C14-O15 0°, 0.7